Computed conformers (isolated molecules, atoms numbered as in the SMILES, hydrogens last, ±0.1 kcal/mol):

FC(F)(F)c1ccc([C@@H]2CC[C@@H](C3CC3)C2)cc1:

| conformer | shape | energy above the lowest (kcal/mol) |
| --- | --- | --- |
| 1 | F1-C2-C5-C6 97°; C7-C8-C9-C10 64°; C11-C12-C13-C14 -85° | 0.00 |
| 2 | F1-C2-C5-C6 38°; C7-C8-C9-C10 58°; C11-C12-C13-C14 -154° | 0.14 |
| 3 | F1-C2-C5-C6 -32°; C7-C8-C9-C10 -165°; C11-C12-C13-C14 -87° | 0.38 |
| 4 | F1-C2-C5-C6 91°; C7-C8-C9-C10 98°; C11-C12-C13-C14 -88° | 0.77 |
| 5 | F1-C2-C5-C6 88°; C7-C8-C9-C10 56°; C11-C12-C13-C14 86° | 0.78 |

FC(F)(F)c1ccc([C@@H]2CC[C@H](C3CC3)C2)cc1:

| conformer | shape | energy above the lowest (kcal/mol) |
| --- | --- | --- |
| 1 | F1-C2-C5-C6 -149°; C7-C8-C9-C10 58°; C11-C12-C13-C14 157° | 0.00 |
| 2 | F1-C2-C5-C6 -150°; C7-C8-C9-C10 52°; C11-C12-C13-C14 157° | 0.09 |
| 3 | F1-C2-C5-C6 -159°; C7-C8-C9-C10 59°; C11-C12-C13-C14 88° | 0.32 |
| 4 | F1-C2-C5-C6 89°; C7-C8-C9-C10 63°; C11-C12-C13-C14 158° | 0.43 |
| 5 | F1-C2-C5-C6 -148°; C7-C8-C9-C10 57°; C11-C12-C13-C14 41° | 0.84 |